**Computed geometry and vibrations (gas phase, Å, at the energy minimum)**

C#CN1CC[C@H](C(=O)N[C@H]2CCNC[C@H]2/C=N\OC(C)=O)[C@@H]1Cl, C15H21ClN4O3

Harmonic vibrations (cm^-1): 29, 35, 48, 56, 65, 72, 77, 90, 101, 118, 131, 142, 160, 166, 183, 196, 207, 236, 250, 256, 320, 331, 346, 381, 409, 423, 450, 458, 474, 490, 514, 522, 535, 543, 562, 573, 577, 619, 649, 673, 675, 682, 759, 776, 805, 836, 867, 875, 888, 900, 910, 917, 951, 953, 963, 1006, 1012, 1027, 1031, 1054, 1060, 1069, 1077, 1106, 1133, 1149, 1176, 1183, 1192, 1197, 1202, 1235, 1241, 1247, 1258, 1279, 1284, 1300, 1304, 1313, 1321, 1326, 1341, 1347, 1351, 1360, 1372, 1390, 1400, 1409, 1414, 1426, 1468, 1480, 1484, 1498, 1507, 1510, 1516, 1536, 1582, 1692, 1725, 1828, 2198, 2951, 2960, 3019, 3053, 3057, 3073, 3077, 3079, 3082, 3093, 3096, 3109, 3126, 3146, 3152, 3161, 3178, 3184, 3473, 3549, 3618
Zero-point energy: 226.0 kcal/mol
Entropy at 298.15 K (vibrations below 60 cm^-1 counted as 60): 669.7 J/(mol K)
Rotational constants (GHz): 0.387, 0.177, 0.143

44
C15H21ClN4O3
N -3.957 0.310 2.160
C 3.264 0.468 -2.088
H 1.857 -2.652 1.730
C -4.246 0.411 0.732
H 0.157 0.403 0.140
H 2.071 -2.101 3.379
H 3.489 -2.199 2.292
H -1.969 -1.159 2.614
C -1.863 1.005 0.353
H -0.841 1.622 2.145
H -2.705 -0.966 0.116
O 3.090 0.158 1.483
N -0.022 -0.978 2.384
C -1.616 0.905 1.868
C -2.929 1.251 2.576
H 4.546 -3.383 -4.094
H -3.182 2.293 2.332
Cl 0.999 -1.797 -1.141
C 3.329 -1.624 -3.346
C -1.191 -0.472 2.301
H 0.800 1.234 -3.282
H -2.803 1.181 3.656
H -5.049 -0.282 0.490
H 3.833 0.007 -1.280
C -0.512 1.003 -1.688
H -3.178 0.196 -1.131
H -4.798 0.454 2.701
C 2.430 -1.976 2.361
O -1.435 1.418 -2.375
C 2.083 1.285 -1.544
C 0.858 0.754 -2.305
C 2.234 -0.568 1.901
H 1.994 1.122 -0.473
O 0.962 -0.045 1.946
C 3.981 -2.559 -3.739
C -2.996 0.071 -0.066
H -2.187 2.031 0.145
H -4.579 1.422 0.452
C 1.251 -0.690 -2.606
H 3.940 1.052 -2.709
H 2.209 2.352 -1.707
N 2.621 -0.560 -2.927
H 0.685 -1.177 -3.391
N -0.626 0.781 -0.365

C#CN1CC[C@H](C(=O)N[C@H]2CCNC[C@@H]2/C=N/OC(C)=O)[C@@H]1Cl, C15H21ClN4O3

Harmonic vibrations (cm^-1): 27, 38, 42, 52, 58, 62, 68, 73, 78, 87, 97, 109, 125, 140, 156, 180, 205, 240, 258, 275, 302, 330, 341, 365, 391, 424, 447, 450, 455, 469, 483, 508, 518, 524, 559, 572, 586, 604, 628, 634, 659, 672, 742, 790, 807, 851, 868, 894, 900, 914, 920, 931, 945, 978, 990, 1006, 1023, 1032, 1040, 1059, 1068, 1094, 1114, 1123, 1136, 1163, 1169, 1186, 1197, 1201, 1202, 1232, 1241, 1250, 1258, 1261, 1274, 1292, 1293, 1312, 1314, 1330, 1348, 1352, 1359, 1373, 1379, 1392, 1403, 1407, 1413, 1433, 1484, 1485, 1487, 1490, 1505, 1506, 1515, 1536, 1552, 1686, 1746, 1823, 2199, 2928, 2946, 3016, 3046, 3052, 3054, 3063, 3065, 3085, 3096, 3098, 3102, 3114, 3117, 3145, 3148, 3151, 3176, 3473, 3544, 3583
Zero-point energy: 225.3 kcal/mol
Entropy at 298.15 K (vibrations below 60 cm^-1 counted as 60): 690.9 J/(mol K)
Rotational constants (GHz): 0.365, 0.181, 0.131

44
C15H21ClN4O3
H 3.509 1.625 0.681
C 2.109 0.008 0.722
C -3.977 1.302 -1.718
H 3.368 -2.441 0.817
H -3.626 -2.502 -1.269
C -3.518 -2.993 -0.303
N -2.779 1.869 -1.488
C 0.769 1.582 -0.561
N 4.066 -1.219 2.421
O -1.373 -2.654 0.582
H -2.782 3.805 -2.284
C 1.782 -1.217 1.587
H 2.927 1.205 2.301
C 3.048 -2.044 1.795
H 0.082 0.524 1.040
N -0.492 -1.850 1.351
C -0.760 2.962 -2.061
C 3.255 0.798 1.343
C -2.246 2.870 -2.428
H -3.099 -3.983 -0.447
H 0.923 -2.665 0.094
C -2.631 -2.129 0.540
H -4.497 -3.050 0.164
H -0.137 2.500 -2.822
H 2.830 -2.892 2.443
Cl -1.173 -0.282 -1.939
H -0.426 3.989 -1.936
C 0.701 -2.016 0.939
C -5.060 0.816 -1.933
H 2.424 -0.330 -0.272
O -2.953 -1.103 1.069
H 1.424 -0.869 2.559
C -1.742 1.132 -0.878
C -0.622 2.160 -0.766
H 5.259 0.445 2.049
C 4.456 -0.106 1.562
H -0.865 2.781 0.101
H -2.068 0.645 0.035
N 0.914 0.816 0.551
H 4.872 -1.785 2.648
H -6.021 0.398 -2.092
H -2.392 2.539 -3.457
O 1.690 1.807 -1.325
H 4.830 -0.451 0.586

C#CN1CC[C@H](C(C)(C)NC(=O)c2ccccc2)O1, C15H18N2O2

Harmonic vibrations (cm^-1): 28, 37, 62, 72, 98, 113, 136, 174, 191, 206, 218, 225, 246, 263, 303, 311, 327, 374, 409, 413, 419, 473, 499, 513, 527, 544, 562, 585, 621, 626, 675, 687, 702, 704, 726, 786, 800, 815, 864, 867, 887, 896, 942, 948, 956, 990, 996, 1007, 1011, 1018, 1021, 1023, 1049, 1061, 1096, 1100, 1150, 1164, 1174, 1198, 1218, 1223, 1243, 1267, 1288, 1316, 1322, 1334, 1350, 1352, 1363, 1398, 1402, 1418, 1480, 1483, 1494, 1499, 1506, 1508, 1524, 1528, 1556, 1630, 1652, 1728, 2172, 3036, 3040, 3044, 3073, 3079, 3114, 3122, 3138, 3147, 3151, 3161, 3179, 3189, 3198, 3204, 3212, 3462, 3558
Zero-point energy: 191.9 kcal/mol
Entropy at 298.15 K (vibrations below 60 cm^-1 counted as 60): 562.7 J/(mol K)
Rotational constants (GHz): 0.604, 0.280, 0.214

37
C15H18N2O2
H 0.427 3.045 2.318
C 1.780 0.938 1.498
C -0.195 2.405 1.691
C 1.320 -0.098 2.516
C 1.340 2.626 -0.284
H 1.916 3.377 0.258
N -0.084 0.633 -0.013
H -2.591 1.038 -2.986
C -1.796 -0.243 -1.478
C 1.456 -2.695 -0.405
H 0.569 3.128 -0.864
H 2.010 2.094 -0.957
C -1.709 -1.549 -0.998
C -1.183 0.923 -0.764
H -0.915 3.020 1.162
H 3.337 -0.707 3.043
H 0.407 -0.217 -0.250
C 2.080 -1.949 0.310
C 0.689 1.653 0.697
C -3.113 -1.024 -3.341
N 2.851 -1.124 1.068
H 0.400 -0.582 2.189
C -2.321 -2.589 -1.689
H -3.492 -3.138 -3.402
C -3.017 -2.329 -2.864
H -1.183 -1.755 -0.076
H -0.738 1.710 2.331
H 1.160 0.340 3.498
C 2.479 -1.080 2.486
H 0.933 -3.355 -1.050
C -2.513 0.016 -2.645
H -3.659 -0.820 -4.251
O -1.667 2.041 -0.855
O 2.679 0.236 0.601
H 2.375 1.711 1.990
H -2.264 -3.597 -1.305
H 2.232 -2.084 2.820

C#CN1CC[C@H](CC)S[C@@H]1O, C8H13NOS

Harmonic vibrations (cm^-1): 51, 85, 104, 133, 174, 194, 237, 296, 316, 321, 360, 373, 404, 422, 443, 470, 509, 600, 641, 682, 712, 752, 783, 818, 864, 930, 955, 1010, 1037, 1075, 1088, 1131, 1145, 1178, 1186, 1221, 1258, 1269, 1297, 1318, 1348, 1375, 1390, 1393, 1401, 1418, 1435, 1474, 1492, 1497, 1508, 1516, 2181, 3008, 3033, 3037, 3040, 3042, 3077, 3087, 3093, 3115, 3117, 3123, 3470, 3763
Zero-point energy: 126.2 kcal/mol
Entropy at 298.15 K (vibrations below 60 cm^-1 counted as 60): 445.6 J/(mol K)
Rotational constants (GHz): 1.647, 0.667, 0.573

24
C8H13NOS
H 1.674 -2.391 -2.196
C -1.064 1.866 3.010
C -1.490 1.616 -0.376
C 0.491 -0.265 -0.865
H -0.081 -0.632 -1.724
H 3.320 -2.148 -1.621
O -1.860 2.936 -0.209
H -1.894 -1.128 1.511
N -1.804 0.814 0.799
C -1.396 1.349 1.970
H 0.074 -1.997 0.332
C -1.521 -0.614 0.628
H 2.297 0.052 -1.964
H 2.064 -2.629 -0.492
H -1.396 3.275 0.565
H -2.070 1.211 -1.203
H -2.108 -0.953 -0.229
C -0.045 -0.913 0.403
C 1.971 -0.541 -1.107
H 0.534 -0.566 1.262
H 2.539 -0.186 -0.245
H -0.797 2.309 3.935
S 0.291 1.548 -0.817
C 2.271 -2.012 -1.366

C#CN1CC[C@H](F)[C@H]1[P@](C)CNc1ccc(Cl)c(C)c1N(C)C, C17H24ClFN3P

Harmonic vibrations (cm^-1): 18, 32, 48, 59, 69, 84, 88, 102, 121, 135, 145, 165, 176, 183, 190, 192, 208, 225, 234, 250, 260, 263, 280, 297, 306, 328, 333, 356, 378, 394, 402, 421, 430, 446, 508, 513, 552, 553, 562, 584, 606, 616, 664, 679, 683, 705, 728, 761, 770, 808, 812, 824, 844, 867, 871, 905, 931, 937, 944, 966, 991, 996, 999, 1041, 1060, 1072, 1081, 1113, 1126, 1148, 1155, 1165, 1179, 1183, 1184, 1197, 1235, 1236, 1247, 1252, 1266, 1266, 1312, 1320, 1327, 1334, 1344, 1352, 1365, 1380, 1394, 1416, 1430, 1444, 1464, 1470, 1472, 1475, 1479, 1485, 1491, 1498, 1501, 1507, 1513, 1523, 1531, 1544, 1628, 1629, 2184, 2946, 2969, 2996, 3023, 3037, 3040, 3041, 3046, 3054, 3065, 3074, 3100, 3115, 3122, 3124, 3126, 3130, 3140, 3143, 3155, 3197, 3213, 3470, 3513
Zero-point energy: 242.5 kcal/mol
Entropy at 298.15 K (vibrations below 60 cm^-1 counted as 60): 694.2 J/(mol K)
Rotational constants (GHz): 0.387, 0.132, 0.123

47
C17H24ClFN3P
C -2.147 -2.084 -1.121
H -3.093 -2.538 2.041
C 1.330 3.067 -0.193
C 1.975 1.315 1.917
C 0.203 -2.073 -1.641
C -0.573 -3.154 0.393
H 0.285 -1.057 -2.016
H -1.009 0.796 -2.703
C 0.933 4.081 -1.228
P -0.682 -2.591 2.167
H -2.050 2.913 -0.519
H 0.017 -2.756 -2.473
H 1.228 5.075 -0.905
H 1.414 3.894 -2.190
H -1.877 1.673 0.739
H 1.437 -3.884 0.900
H -0.652 2.522 -2.683
H -2.569 1.243 -0.831
C 0.438 -1.122 2.185
N 0.071 -0.063 1.280
C 2.753 2.441 1.681
H -2.465 -1.285 3.116
C -2.322 -1.776 2.154
H 0.666 1.350 -2.537
C -3.276 -1.986 -1.538
C 2.433 3.294 0.642
F 0.737 -4.775 -0.750
C 0.892 1.029 1.087
H 2.226 0.657 2.736
H 3.607 2.659 2.306
Cl 3.440 4.693 0.399
H 0.421 -0.758 3.217
H -0.142 4.076 -1.379
H -2.431 -1.041 1.360
C 0.589 1.897 0.008
C -1.817 1.856 -0.332
H -0.409 -0.344 0.435
C -0.366 1.556 -2.255
H 2.231 -2.877 -1.437
H 1.461 -1.495 2.019
H -1.251 -4.008 0.313
H 1.759 -1.699 -0.197
N -0.498 1.481 -0.813
C 0.833 -3.624 0.032
H -4.268 -1.913 -1.907
C 1.407 -2.515 -0.828
N -0.889 -2.149 -0.652